Computed positions (Å) and forces (kJ/mol/Å, ±0.9), a distorted molecule. Atoms in the order of the SMILES, hydrogens last

**CC(=O)N/C=C/C=C/CF**

Energy above the relaxed shape: 487.2 kJ/mol

Positions:
C1 -0.383 -1.136 -4.161
C2 0.427 -1.078 -2.975
O3 1.371 -1.623 -2.449
N4 -0.163 -0.455 -1.737
C5 0.234 -0.264 -0.579
C6 -0.260 0.375 0.535
C7 0.198 0.480 1.774
C8 -0.281 1.144 2.780
C9 0.254 1.113 4.154
F10 0.356 2.276 4.572
H11 -1.030 -0.274 -4.227
H12 0.499 -1.033 -4.962
H13 -0.745 -2.013 -4.258
H14 -1.213 0.234 -2.066
H15 1.229 -0.835 -0.386
H16 -1.258 0.780 0.338
H17 1.196 0.010 1.976
H18 -1.246 1.555 2.611
H19 -0.412 0.638 4.891
H20 1.205 0.488 4.143

Forces:
C1 541.7 596.4 -211.7
C2 24.0 34.3 851.4
O3 222.9 -183.7 -384.6
N4 -943.6 368.9 -992.4
C5 567.5 -84.7 771.2
C6 -354.7 -27.6 -616.9
C7 526.8 -173.4 235.0
C8 -172.3 9.3 140.9
C9 -45.8 -663.9 -175.5
F10 166.9 716.8 266.5
H11 -30.7 -20.2 -13.7
H12 -211.7 -15.4 101.0
H13 -287.0 -563.4 -71.0
H14 362.0 -237.8 152.6
H15 -144.4 99.5 -34.0
H16 1.2 31.7 16.5
H17 -69.4 14.4 -27.0
H18 -77.0 77.8 26.8
H19 -15.6 -73.4 -51.8
H20 -60.9 94.0 16.3